Geometry, calculated (gas phase, Å, at the energy minimum)

**N#Cc1ccc(C[C@@H]([SiH3])C(=O)O)cc1, C10H11NO2Si**

25
N#Cc1ccc(C[C@@H]([SiH3])C(=O)O)cc1 C10H11NO2Si
N -4.669 -2.606 -2.249
C -3.780 -1.959 -1.885
C -2.677 -1.160 -1.437
C -1.509 -1.096 -2.200
C -0.449 -0.319 -1.761
C -0.531 0.401 -0.568
C 0.644 1.214 -0.094
C 1.691 0.356 0.636
Si 3.258 1.372 0.950
C 1.159 -0.161 1.936
O 0.346 0.397 2.629
O 1.728 -1.332 2.286
C -1.703 0.328 0.185
C -2.773 -0.446 -0.243
H -1.444 -1.648 -3.126
H 0.453 -0.265 -2.357
H 1.116 1.697 -0.952
H 0.304 1.999 0.581
H 1.985 -0.500 0.024
H 3.818 1.737 -0.365
H 4.239 0.588 1.720
H 2.888 2.593 1.688
H 1.358 -1.568 3.146
H -1.770 0.875 1.115
H -3.680 -0.498 0.340

Rotational constants (GHz): 1.438, 0.285, 0.265

**N#CNC(=O)c1ccccn1, C7H5N3O**

16
N#CNC(=O)c1ccccn1 C7H5N3O
N 2.906 2.789 -2.696
C 2.209 2.032 -2.165
N 1.404 1.141 -1.569
C 0.921 1.326 -0.286
O 1.178 2.287 0.395
C 0.043 0.199 0.163
C -0.513 0.242 1.434
C -1.323 -0.814 1.825
C -1.537 -1.857 0.933
C -0.933 -1.805 -0.318
N -0.152 -0.797 -0.707
H 1.122 0.295 -2.046
H -0.304 1.086 2.073
H -1.779 -0.824 2.804
H -2.162 -2.698 1.195
H -1.079 -2.600 -1.036

Rotational constants (GHz): 3.439, 0.638, 0.538

**C[C@@H](CN)c1cccc(N)c1P(C)C, C11H19N2P**

33
C[C@@H](CN)c1cccc(N)c1P(C)C C11H19N2P
C 1.851 0.384 -1.890
C 0.973 0.849 -0.729
C 0.769 2.371 -0.806
N -0.071 2.965 0.225
C -0.351 0.112 -0.699
C -1.243 0.372 -1.738
C -2.495 -0.229 -1.770
C -2.877 -1.084 -0.756
C -2.001 -1.371 0.297
N -2.470 -2.182 1.324
C -0.707 -0.788 0.330
P 0.347 -1.387 1.713
C 1.969 -1.817 0.968
C 0.753 0.105 2.705
H 2.038 -0.688 -1.841
H 2.811 0.902 -1.877
H 1.368 0.594 -2.845
H 1.500 0.653 0.200
H 1.750 2.847 -0.762
H 0.345 2.633 -1.776
H 0.311 2.776 1.142
H -0.989 2.539 0.205
H -0.960 1.053 -2.530
H -3.176 -0.020 -2.583
H -3.860 -1.537 -0.761
H -3.208 -2.810 1.059
H -1.758 -2.605 1.898
H 1.807 -2.563 0.191
H 2.568 -2.280 1.753
H 2.529 -0.984 0.548
H 1.335 -0.216 3.569
H 1.316 0.865 2.167
H -0.177 0.541 3.069

Rotational constants (GHz): 0.671, 0.589, 0.419